Conformers (calculated, gas phase, atoms numbered as in the SMILES, hydrogens last, machine-learned potential, ±0.4 kJ/mol)

CC(=O)[C@@]1(C(=O)O)C[C@H](CCc2ccsn2)CCN1:

conformer,shape,relative energy (kJ/mol)
1,C1-C2-C4-C5 -45°; C2-C4-C5-O6 81°; C4-C5-O7-H23 -4°; C8-C9-C10-C11 65°; C9-C10-C11-C12 -177°; C2 on C4 equatorial; C5 on C4 axial; C10 on C9 axial; hydrogen bond O7-H···N19 1.85 Å; hydrogen bond N19-H···O3 2.08 Å,0.0
2,C1-C2-C4-C5 -45°; C2-C4-C5-O6 81°; C4-C5-O7-H23 -4°; C8-C9-C10-C11 62°; C9-C10-C11-C12 55°; C2 on C4 equatorial; C5 on C4 axial; C10 on C9 axial; hydrogen bond O7-H···N19 1.86 Å; hydrogen bond N19-H···O3 2.09 Å,3.7
3,C1-C2-C4-C5 -78°; C2-C4-C5-O6 44°; C4-C5-O7-H23 3°; C8-C9-C10-C11 65°; C9-C10-C11-C12 177°; C2 on C4 axial; C5 on C4 equatorial; C10 on C9 equatorial; hydrogen bond O7-H···N19 1.88 Å,6.3
4,C1-C2-C4-C5 -77°; C2-C4-C5-O6 43°; C4-C5-O7-H23 4°; C8-C9-C10-C11 -60°; C9-C10-C11-C12 -179°; C2 on C4 axial; C5 on C4 equatorial; C10 on C9 equatorial; hydrogen bond O7-H···N19 1.88 Å,12.0
5,C1-C2-C4-C5 -64°; C2-C4-C5-O6 71°; C4-C5-O7-H23 -2°; C8-C9-C10-C11 -55°; C9-C10-C11-C12 -175°; hydrogen bond O7-H···N19 1.81 Å; hydrogen bond N19-H···O3 2.02 Å,18.0

CC(=O)[C@@]1(C(=O)O)CCC[C@@H]1NC(=O)c1ccccn1:

conformer,shape,relative energy (kJ/mol)
1,C1-C2-C4-C5 174°; C2-C4-C5-O6 178°; C4-C5-O7-H24 7°; C10-C11-N12-C13 161°; C11-N12-C13-O14 -4°; hydrogen bond O7-H···O3 1.64 Å,0.0
2,C1-C2-C4-C5 153°; C2-C4-C5-O6 -151°; C4-C5-O7-H24 -13°; C10-C11-N12-C13 123°; C11-N12-C13-O14 3°; hydrogen bond O7-H···O3 1.68 Å; hydrogen bond N12-H···O6 2.30 Å,1.0
3,C1-C2-C4-C5 -37°; C2-C4-C5-O6 118°; C4-C5-O7-H24 -17°; C10-C11-N12-C13 153°; C11-N12-C13-O14 13°; hydrogen bond O7-H···O14 1.79 Å,9.1
4,C1-C2-C4-C5 54°; C2-C4-C5-O6 -152°; C4-C5-O7-H24 176°; C10-C11-N12-C13 116°; C11-N12-C13-O14 3°; hydrogen bond N12-H···O6 2.24 Å,9.6
5,C1-C2-C4-C5 -39°; C2-C4-C5-O6 99°; C4-C5-O7-H24 -24°; C10-C11-N12-C13 142°; C11-N12-C13-O14 11°; hydrogen bond O7-H···O14 1.79 Å,10.5